# Conformers, computed (isolated molecules, atoms numbered as in the SMILES, hydrogens last, from a machine-learned potential, ±0.4 kJ/mol)

## COC(=O)COCC(C)C

conformer	shape	energy above the lowest (kJ/mol)
1	C1-O2-C3-O4 0°; O2-C3-C5-O6 -179°; C3-C5-O6-C7 -76°; C5-O6-C7-C8 180°; O6-C7-C8-C9 -62°	0.0
2	C1-O2-C3-O4 0°; O2-C3-C5-O6 -179°; C3-C5-O6-C7 -75°; C5-O6-C7-C8 -177°; O6-C7-C8-C9 -176°	0.4
3	C1-O2-C3-O4 0°; O2-C3-C5-O6 -16°; C3-C5-O6-C7 -74°; C5-O6-C7-C8 175°; O6-C7-C8-C9 175°	2.9
4	C1-O2-C3-O4 0°; O2-C3-C5-O6 -15°; C3-C5-O6-C7 -75°; C5-O6-C7-C8 176°; O6-C7-C8-C9 -63°	4.4

## COC(=O)COCC(F)F

conformer	shape	energy above the lowest (kJ/mol)
1	C1-O2-C3-O4 0°; O2-C3-C5-O6 178°; C3-C5-O6-C7 74°; C5-O6-C7-C8 176°; O6-C7-C8-F9 174°	0.0
2	C1-O2-C3-O4 1°; O2-C3-C5-O6 -180°; C3-C5-O6-C7 -94°; C5-O6-C7-C8 69°; O6-C7-C8-F9 167°	0.4
3	C1-O2-C3-O4 0°; O2-C3-C5-O6 -176°; C3-C5-O6-C7 -73°; C5-O6-C7-C8 -173°; O6-C7-C8-F9 -70°	3.2
4	C1-O2-C3-O4 1°; O2-C3-C5-O6 -8°; C3-C5-O6-C7 -75°; C5-O6-C7-C8 -176°; O6-C7-C8-F9 70°	4.9
5	C1-O2-C3-O4 -2°; O2-C3-C5-O6 -8°; C3-C5-O6-C7 -94°; C5-O6-C7-C8 75°; O6-C7-C8-F9 169°	5.2

## COC(=O)COCC(N)=O

conformer	shape	energy above the lowest (kJ/mol)
1	C1-O2-C3-O4 -2°; O2-C3-C5-O6 158°; C3-C5-O6-C7 134°; C5-O6-C7-C8 -81°; O6-C7-C8-N9 -11°; hydrogen bond N9-H···O4 2.09 Å	0.0
2	C1-O2-C3-O4 0°; O2-C3-C5-O6 -176°; C3-C5-O6-C7 82°; C5-O6-C7-C8 -139°; O6-C7-C8-N9 29°; hydrogen bond N9-H···O4 2.22 Å	2.3
3	C1-O2-C3-O4 0°; O2-C3-C5-O6 179°; C3-C5-O6-C7 75°; C5-O6-C7-C8 -177°; O6-C7-C8-N9 7°	2.4
4	C1-O2-C3-O4 -1°; O2-C3-C5-O6 178°; C3-C5-O6-C7 -76°; C5-O6-C7-C8 164°; O6-C7-C8-N9 -12°	2.7

## COC(=O)COCC1CCC1

conformer	shape	energy above the lowest (kJ/mol)
1	C1-O2-C3-O4 0°; O2-C3-C5-O6 179°; C3-C5-O6-C7 -76°; C5-O6-C7-C8 177°; O6-C7-C8-C9 51°	0.0
2	C1-O2-C3-O4 0°; O2-C3-C5-O6 -180°; C3-C5-O6-C7 -76°; C5-O6-C7-C8 180°; O6-C7-C8-C9 -54°	0.0
3	C1-O2-C3-O4 0°; O2-C3-C5-O6 178°; C3-C5-O6-C7 75°; C5-O6-C7-C8 177°; O6-C7-C8-C9 -68°	0.9
4	C1-O2-C3-O4 0°; O2-C3-C5-O6 -16°; C3-C5-O6-C7 -75°; C5-O6-C7-C8 175°; O6-C7-C8-C9 -54°	2.8
5	C1-O2-C3-O4 0°; O2-C3-C5-O6 11°; C3-C5-O6-C7 76°; C5-O6-C7-C8 -169°; O6-C7-C8-C9 56°	2.9

## COC(=O)COCCC#N

conformer	shape	energy above the lowest (kJ/mol)
1	C1-O2-C3-O4 1°; O2-C3-C5-O6 178°; C3-C5-O6-C7 76°; C5-O6-C7-C8 -176°; O6-C7-C8-C9 -176°	0.0
2	C1-O2-C3-O4 0°; O2-C3-C5-O6 -177°; C3-C5-O6-C7 -73°; C5-O6-C7-C8 -173°; O6-C7-C8-C9 65°	0.7
3	C1-O2-C3-O4 -4°; O2-C3-C5-O6 180°; C3-C5-O6-C7 94°; C5-O6-C7-C8 -72°; O6-C7-C8-C9 79°	2.1
4	C1-O2-C3-O4 0°; O2-C3-C5-O6 -9°; C3-C5-O6-C7 -75°; C5-O6-C7-C8 178°; O6-C7-C8-C9 -179°	4.5
5	C1-O2-C3-O4 -1°; O2-C3-C5-O6 -175°; C3-C5-O6-C7 -73°; C5-O6-C7-C8 -176°; O6-C7-C8-C9 -65°	5.3

## COC(=O)COCCc1ccccc1

conformer	shape	energy above the lowest (kJ/mol)
1	C1-O2-C3-O4 0°; O2-C3-C5-O6 180°; C3-C5-O6-C7 -75°; C5-O6-C7-C8 175°; O6-C7-C8-C9 180°	0.0
2	C1-O2-C3-O4 0°; O2-C3-C5-O6 179°; C3-C5-O6-C7 76°; C5-O6-C7-C8 -172°; O6-C7-C8-C9 179°	0.1
3	C1-O2-C3-O4 -1°; O2-C3-C5-O6 -9°; C3-C5-O6-C7 -76°; C5-O6-C7-C8 161°; O6-C7-C8-C9 -69°	1.0
4	C1-O2-C3-O4 1°; O2-C3-C5-O6 -178°; C3-C5-O6-C7 75°; C5-O6-C7-C8 176°; O6-C7-C8-C9 69°	2.7
5	C1-O2-C3-O4 0°; O2-C3-C5-O6 174°; C3-C5-O6-C7 74°; C5-O6-C7-C8 110°; O6-C7-C8-C9 -63°	2.7